## Calculated conformers (isolated molecules, atoms numbered as in the SMILES, hydrogens last, ±0.1 kcal/mol)

### CS(=O)(=O)/C(=N/c1ccccc1)c1ccccc1

| conformer | shape | energy above the lowest (kcal/mol) |
| --- | --- | --- |
| 1 | C1-S2-C5-N6 3°; C5-N6-C7-C8 128°; S2-C5-C13-C14 129° | 0.00 |
| 2 | C1-S2-C5-N6 126°; C5-N6-C7-C8 130°; S2-C5-C13-C14 127° | 3.15 |

### CS(=O)(=O)/C(=N\c1ccccc1)c1ccccc1

| conformer | shape | energy above the lowest (kcal/mol) |
| --- | --- | --- |
| 1 | C1-S2-C5-N6 36°; C5-N6-C7-C8 -120°; S2-C5-C13-C14 148° | 0.00 |
| 2 | C1-S2-C5-N6 -138°; C5-N6-C7-C8 129°; S2-C5-C13-C14 45° | 0.65 |

### C1C[C@@H]2CCNC[C@@H]2C1

| conformer | shape | energy above the lowest (kcal/mol) |
| --- | --- | --- |
| 1 | C2 on C3 equatorial; C9 on C8 axial | 0.00 |
| 2 | C2 on C3 equatorial; C9 on C8 axial | 0.72 |
| 3 | differs in other angles | 4.16 |

### C1C[C@@H]2CCNC[C@H]2C1

| conformer | shape | energy above the lowest (kcal/mol) |
| --- | --- | --- |
| 1 | C2 on C3 equatorial; C9 on C8 equatorial | 0.00 |
| 2 | C2 on C3 equatorial; C9 on C8 equatorial | 0.47 |
| 3 | differs in other angles | 6.23 |
| 4 | differs in other angles | 6.30 |

### O=C(O)[C@@H]1CCN[C@@H]2CSCN[C@H]21

| conformer | shape | energy above the lowest (kcal/mol) |
| --- | --- | --- |
| 1 | O1-C2-O3-H14 1°; O1-C2-C4-C5 61°; C2 on C4 equatorial; C9 on C8 equatorial; N12 on C13 equatorial; N7 on C8 equatorial; C4 on C13 equatorial | 0.00 |
| 2 | O1-C2-O3-H14 0°; O1-C2-C4-C5 116°; C2 on C4 equatorial; C9 on C8 equatorial; N12 on C13 equatorial; N7 on C8 equatorial; C4 on C13 equatorial; hydrogen bond N12-H···O1 2.24 Å | 1.72 |
| 3 | O1-C2-O3-H14 -1°; O1-C2-C4-C5 35°; C2 on C4 equatorial; C9 on C8 equatorial; N12 on C13 equatorial; N7 on C8 equatorial; C4 on C13 equatorial | 3.41 |
| 4 | O1-C2-O3-H14 176°; O1-C2-C4-C5 -9°; hydrogen bond O3-H···N12 1.86 Å | 4.61 |

### O=C(O)[C@@H]1CCN[C@H]2CSCN[C@@H]21

| conformer | shape | energy above the lowest (kcal/mol) |
| --- | --- | --- |
| 1 | O1-C2-O3-H14 178°; O1-C2-C4-C5 -27°; C2 on C4 axial; C9 on C8 equatorial; N12 on C13 equatorial; N7 on C8 equatorial; C4 on C13 equatorial; hydrogen bond O3-H···N12 1.76 Å | 0.00 |
| 2 | O1-C2-O3-H14 178°; O1-C2-C4-C5 -26°; C2 on C4 axial; C9 on C8 equatorial; N12 on C13 equatorial; N7 on C8 equatorial; C4 on C13 equatorial; hydrogen bond O3-H···N12 1.76 Å | 0.77 |
| 3 | O1-C2-O3-H14 3°; O1-C2-C4-C5 44°; C2 on C4 axial; C9 on C8 equatorial; N12 on C13 equatorial; N7 on C8 equatorial; C4 on C13 equatorial | 2.29 |
| 4 | O1-C2-O3-H14 4°; O1-C2-C4-C5 43°; C2 on C4 axial; C9 on C8 equatorial; N12 on C13 equatorial; N7 on C8 equatorial; C4 on C13 equatorial | 2.91 |
| 5 | O1-C2-O3-H14 178°; O1-C2-C4-C5 108°; C2 on C4 axial; C9 on C8 equatorial; N12 on C13 equatorial; N7 on C8 equatorial; C4 on C13 equatorial; hydrogen bond N12-H···O1 2.27 Å | 4.26 |